## Reaction thermochemistry, calculated (isolated molecules, 298.15 K, ±0.8 kcal/mol)

reaction: type | heat of reaction (kcal/mol) | ΔG (kcal/mol)
COCC(=O)Nc1cccc(S)c1 + C (methane) → CCOC + O=CNc1cccc(S)c1: exchange of groups with methane | 9.2 | 7.1
COc1ccc(C(C)=S)cc1 + O[N+](=O)[O-] (nitric acid) → COc1ccc(C(C)=S)cc1[N+](=O)[O-] + O (water): nitration of the aromatic ring with nitric acid | -24.2 | -22.9
C#Cc1cc2cccc(C#N)c2[nH]1 + C (methane) → C#Cc1cc2cccc(C)c2[nH]1 + C#N (hydrogen cyanide): exchange of groups with methane | 9.6 | 8.9